# Vibrations, calculated (gas phase, harmonic)

## C1CN[C@@H]2[C@@H](C1)CO[C@H]1NCC[C@H]21, C10H18N2O

Frequencies (harmonic, cm-1): 75, 86, 141, 183, 202, 223, 307, 336, 366, 383, 402, 430, 486, 520, 559, 625, 681, 730, 796, 812, 819, 863, 881, 896, 918, 935, 954, 977, 999, 1005, 1032, 1068, 1074, 1106, 1123, 1134, 1146, 1153, 1166, 1186, 1202, 1206, 1238, 1245, 1254, 1263, 1287, 1292, 1311, 1326, 1338, 1355, 1362, 1375, 1376, 1379, 1386, 1395, 1408, 1418, 1433, 1466, 1478, 1488, 1497, 1505, 1509, 1523, 1526, 2897, 2937, 2976, 2993, 3018, 3020, 3041, 3042, 3058, 3068, 3073, 3085, 3086, 3093, 3101, 3122, 3498, 3513
Zero-point energy: 177.6 kcal/mol
Entropy at 298.15 K (vibrations below 60 cm^-1 counted as 60): 425.6 J/(mol K)
Rotational constants (GHz): 1.517, 0.621, 0.471

## C1CN[C@@H]2[C@H](C1)CO[C@@H]1NCC[C@@H]21, C10H18N2O

Frequencies (harmonic, cm-1): 84, 106, 139, 167, 220, 280, 301, 338, 364, 396, 440, 481, 514, 537, 542, 590, 642, 711, 774, 793, 831, 866, 878, 899, 908, 938, 944, 962, 974, 1002, 1031, 1046, 1059, 1068, 1106, 1134, 1142, 1155, 1168, 1184, 1190, 1211, 1216, 1223, 1246, 1268, 1290, 1298, 1308, 1318, 1328, 1348, 1354, 1369, 1382, 1389, 1392, 1399, 1414, 1425, 1437, 1456, 1486, 1498, 1500, 1502, 1505, 1511, 1535, 2873, 2975, 3001, 3012, 3016, 3032, 3036, 3040, 3041, 3056, 3069, 3080, 3081, 3091, 3097, 3126, 3508, 3578
Zero-point energy: 177.6 kcal/mol
Entropy at 298.15 K (vibrations below 60 cm^-1 counted as 60): 420.3 J/(mol K)
Rotational constants (GHz): 1.330, 0.699, 0.535

## NS(=O)(=O)c1ncn(C(F)(F)F)c1/C=C\c1nccnn1, C9H7F3N6O2S

Frequencies (harmonic, cm-1): 21, 33, 38, 66, 82, 100, 115, 139, 153, 175, 191, 232, 244, 279, 344, 351, 361, 391, 414, 422, 439, 476, 493, 516, 542, 573, 592, 610, 626, 656, 661, 667, 706, 716, 762, 785, 804, 834, 842, 877, 886, 896, 985, 1002, 1003, 1031, 1074, 1101, 1112, 1117, 1175, 1196, 1207, 1228, 1241, 1248, 1264, 1286, 1315, 1369, 1401, 1417, 1426, 1428, 1480, 1529, 1571, 1592, 1598, 1608, 1705, 3165, 3185, 3200, 3215, 3284, 3483, 3614
Zero-point energy: 114.3 kcal/mol
Entropy at 298.15 K (vibrations below 60 cm^-1 counted as 60): 570.4 J/(mol K)
Rotational constants (GHz): 0.441, 0.238, 0.182

## C=C(NC(C)=O)N1C[C@@]1(C)[C@@H](C)CNC, C11H21N3O

Frequencies (harmonic, cm-1): 34, 60, 66, 72, 101, 114, 137, 160, 171, 190, 221, 249, 262, 265, 281, 292, 322, 362, 387, 397, 418, 448, 504, 542, 558, 589, 631, 690, 704, 746, 796, 813, 830, 868, 891, 932, 939, 952, 955, 975, 983, 1004, 1050, 1056, 1059, 1084, 1097, 1118, 1123, 1140, 1147, 1168, 1185, 1217, 1258, 1300, 1309, 1315, 1333, 1389, 1395, 1399, 1407, 1413, 1417, 1426, 1461, 1476, 1480, 1492, 1495, 1500, 1505, 1505, 1508, 1515, 1524, 1525, 1611, 1709, 1761, 2966, 2993, 3008, 3036, 3037, 3048, 3070, 3080, 3110, 3111, 3115, 3120, 3120, 3126, 3126, 3169, 3183, 3214, 3303, 3348, 3500
Zero-point energy: 199.5 kcal/mol
Entropy at 298.15 K (vibrations below 60 cm^-1 counted as 60): 545.7 J/(mol K)
Rotational constants (GHz): 0.796, 0.488, 0.345

## C=C(NC(C)=O)N1C[C@@]1(C)[C@H](C)CNC, C11H21N3O

Frequencies (harmonic, cm-1): 35, 57, 66, 78, 86, 123, 140, 153, 171, 190, 215, 224, 234, 258, 278, 286, 309, 356, 373, 398, 410, 457, 474, 540, 559, 594, 645, 688, 709, 744, 799, 810, 833, 880, 896, 925, 942, 950, 962, 975, 988, 999, 1047, 1058, 1060, 1078, 1100, 1105, 1132, 1144, 1147, 1161, 1183, 1226, 1269, 1293, 1309, 1326, 1341, 1354, 1402, 1404, 1412, 1414, 1420, 1435, 1461, 1481, 1488, 1494, 1496, 1500, 1504, 1505, 1509, 1517, 1523, 1528, 1607, 1710, 1756, 2958, 2989, 3020, 3036, 3041, 3046, 3053, 3077, 3110, 3113, 3115, 3117, 3121, 3128, 3133, 3151, 3183, 3204, 3302, 3367, 3497
Zero-point energy: 199.4 kcal/mol
Entropy at 298.15 K (vibrations below 60 cm^-1 counted as 60): 549.1 J/(mol K)
Rotational constants (GHz): 0.790, 0.471, 0.333

## NCc1cccc(Cc2ccco2)c1, C12H13NO

Frequencies (harmonic, cm-1): 18, 35, 42, 67, 134, 202, 226, 236, 290, 310, 326, 396, 453, 515, 597, 610, 627, 630, 712, 731, 744, 751, 818, 820, 876, 876, 896, 902, 916, 923, 942, 957, 980, 994, 1018, 1028, 1096, 1103, 1106, 1154, 1163, 1180, 1190, 1199, 1223, 1254, 1276, 1333, 1343, 1356, 1372, 1392, 1426, 1480, 1490, 1498, 1526, 1552, 1638, 1639, 1657, 1666, 3036, 3053, 3076, 3100, 3151, 3167, 3177, 3198, 3258, 3269, 3292, 3487, 3570
Zero-point energy: 141.2 kcal/mol
Entropy at 298.15 K (vibrations below 60 cm^-1 counted as 60): 467.7 J/(mol K)
Rotational constants (GHz): 1.275, 0.378, 0.333